# Conformers of C#C[C@@H](O)[C@@H](O)CNC(C)=O (computed, gas phase, atoms numbered as in the SMILES, hydrogens last, ±0.1 kcal/mol)

conformer: shape, relative energy (kcal/mol)
1: C2-C3-O4-H14 49°; C2-C3-C5-O6 176°; C3-C5-O6-H16 42°; C3-C5-C7-N8 -86°; C5-C7-N8-C9 95°; hydrogen bond O4-H···O11 1.83 Å; hydrogen bond O6-H···O4 2.27 Å, 0.00
2: C2-C3-O4-H14 -40°; C2-C3-C5-O6 -64°; C3-C5-O6-H16 -49°; C3-C5-C7-N8 175°; C5-C7-N8-C9 -85°, 2.82
3: C2-C3-O4-H14 -40°; C2-C3-C5-O6 -64°; C3-C5-O6-H16 -50°; C3-C5-C7-N8 174°; C5-C7-N8-C9 -88°, 2.83
4: C2-C3-O4-H14 -39°; C2-C3-C5-O6 -52°; C3-C5-O6-H16 -48°; C3-C5-C7-N8 -63°; C5-C7-N8-C9 102°, 3.10
5: C2-C3-O4-H14 -57°; C2-C3-C5-O6 179°; C3-C5-O6-H16 46°; C3-C5-C7-N8 177°; C5-C7-N8-C9 -85°; hydrogen bond O6-H···O4 2.21 Å, 3.50